**Reaction thermochemistry (computed, gas phase, 298.15 K, machine-learned potential, ±0.03 eV)**

| reaction | ΔH (eV) |
| --- | --- |
| COc1cc(Cl)c2cccc(Cl)c2c1 + hydrogen chloride, Cl -> COc1ccc2cccc(Cl)c2c1 + chlorine, ClCl | 1.241 |
| COc1cc2c(Cl)cccc2cc1Cl + hydrogen chloride, Cl -> COc1ccc2cccc(Cl)c2c1 + chlorine, ClCl | 1.183 |
| ClCOc1ccc2cccc(Cl)c2c1 + hydrogen chloride, Cl -> COc1ccc2cccc(Cl)c2c1 + chlorine, ClCl | 1.281 |
| COc1cc([N+](=O)[O-])c2cccc(Cl)c2c1 + water, O -> COc1ccc2cccc(Cl)c2c1 + nitric acid, O[N+](=O)[O-] | 1.109 |
| COc1ccc2ccc([N+](=O)[O-])c(Cl)c2c1 + water, O -> COc1ccc2cccc(Cl)c2c1 + nitric acid, O[N+](=O)[O-] | 1.025 |
| CS(=O)(=O)c1cc([N+](=O)[O-])ccc1N + water, O -> CS(=O)(=O)c1ccccc1N + nitric acid, O[N+](=O)[O-] | 1.305 |
| CS(=O)(=O)c1ccc(Cl)cc1N + hydrogen chloride, Cl -> CS(=O)(=O)c1ccccc1N + chlorine, ClCl | 1.267 |
| Nc1ccccc1S(=O)(=O)CCl + hydrogen chloride, Cl -> CS(=O)(=O)c1ccccc1N + chlorine, ClCl | 1.000 |
| CS(=O)(=O)c1ccc([N+](=O)[O-])cc1N + water, O -> CS(=O)(=O)c1ccccc1N + nitric acid, O[N+](=O)[O-] | 1.252 |
| CS(=O)(=O)c1cc(Cl)ccc1N + hydrogen chloride, Cl -> CS(=O)(=O)c1ccccc1N + chlorine, ClCl | 1.216 |